Calculated positions (Å), a relaxed molecule. Atoms in the order of the SMILES, hydrogens last

atom x y z
C1 -1.60 -0.63 -1.36
O2 -1.78 -0.21 -0.02
C3 -1.10 0.98 0.25
C4 0.41 0.83 0.25
S5 1.43 1.87 -0.43
O6 0.72 -0.30 0.95
C7 2.02 -0.71 1.12
F8 1.96 -1.83 1.81
F9 2.62 -0.96 -0.03
F10 2.73 0.17 1.80
H11 -2.17 -1.54 -1.49
H12 -0.54 -0.84 -1.58
H13 -1.96 0.13 -2.06
H14 -1.40 1.29 1.25
H15 -1.35 1.77 -0.46

Bonds of each atom but hydrogen, with their lengths:
C1: O2 1.42, H11 1.08, H12 1.10, H13 1.09
O2: C1 1.42, C3 1.40
C3: O2 1.40, C4 1.52, H14 1.09, H15 1.09
C4: C3 1.52, S5 1.61, O6 1.36
S5: C4 1.61
O6: C4 1.36, C7 1.37
C7: O6 1.37, F8 1.32, F9 1.32, F10 1.32
F8: C7 1.32
F9: C7 1.32
F10: C7 1.32

Double bond: C4=S5

SMILES: COCC(=S)OC(F)(F)F